Conformers (computed, isolated molecules, atoms numbered as in the SMILES, hydrogens last, from a machine-learned potential, ±0.4 kJ/mol)

**F/C=C/C=C\C=C\Br**

conformer	shape	relative energy (kJ/mol)
1	C2-C3-C4-C5 180°; C4-C5-C6-C7 -180°	0.00
2	C2-C3-C4-C5 -44°; C4-C5-C6-C7 173°	12.07
3	C2-C3-C4-C5 175°; C4-C5-C6-C7 -43°	12.39

**NNc1ccccc1N(N)/C=N/O**

conformer	shape	relative energy (kJ/mol)
1	H14-N1-N2-C3 -80°; N1-N2-C3-C4 17°; C7-C8-N9-N10 -123°; C8-N9-N10-H21 90°; C8-N9-C11-N12 -151°	0.00
2	H14-N1-N2-C3 33°; N1-N2-C3-C4 24°; C7-C8-N9-N10 -29°; C8-N9-N10-H21 -135°; C8-N9-C11-N12 -153°	5.92
3	H14-N1-N2-C3 85°; N1-N2-C3-C4 -27°; C7-C8-N9-N10 -108°; C8-N9-N10-H21 -156°; C8-N9-C11-N12 -146°	7.06
4	H14-N1-N2-C3 -89°; N1-N2-C3-C4 -21°; C7-C8-N9-N10 30°; C8-N9-N10-H21 -111°; C8-N9-C11-N12 153°	9.33
5	H14-N1-N2-C3 -89°; N1-N2-C3-C4 -119°; C7-C8-N9-N10 21°; C8-N9-N10-H21 -114°; C8-N9-C11-N12 158°	13.50